Bond dissociation enthalpies (computed, isolated molecules, 298.15 K, ±0.6 kcal/mol):

**COC(=O)c1ncccc1C(C)(C)C**

{"bond": "C-H", "radicals_formed": "COC(=O)c1nc[c]cc1C(C)(C)C + hydrogen atom, [H]", "bond_dissociation_enthalpy_kcal_per_mol": 112.9}
{"bond": "C-H", "radicals_formed": "COC(=O)c1ncc[c]c1C(C)(C)C + hydrogen atom, [H]", "bond_dissociation_enthalpy_kcal_per_mol": 110.1}
{"bond": "C-H", "radicals_formed": "COC(=O)c1n[c]ccc1C(C)(C)C + hydrogen atom, [H]", "bond_dissociation_enthalpy_kcal_per_mol": 108.0}
{"bond": "C-H", "radicals_formed": "[CH2]C(C)(C)c1cccnc1C(=O)OC + hydrogen atom, [H]", "bond_dissociation_enthalpy_kcal_per_mol": 100.4}
{"bond": "C-H", "radicals_formed": "[CH2]OC(=O)c1ncccc1C(C)(C)C + hydrogen atom, [H]", "bond_dissociation_enthalpy_kcal_per_mol": 99.4}
{"bond": "C-O", "radicals_formed": "methoxy radical, C[O] + CC(C)(C)c1cccnc1[C]=O", "bond_dissociation_enthalpy_kcal_per_mol": 97.8}
{"bond": "C-C", "radicals_formed": "COC(=O)c1[c]cccn1 + tert-butyl radical, C[C](C)C", "bond_dissociation_enthalpy_kcal_per_mol": 95.5}
{"bond": "C-C", "radicals_formed": "CO[C]=O + CC(C)(C)c1[c]nccc1", "bond_dissociation_enthalpy_kcal_per_mol": 93.0}
{"bond": "C-O", "radicals_formed": "methyl radical, [CH3] + CC(C)(C)c1cccnc1C([O])=O", "bond_dissociation_enthalpy_kcal_per_mol": 87.4}
{"bond": "C-C", "radicals_formed": "COC(=O)c1ncccc1[C](C)C + methyl radical, [CH3]", "bond_dissociation_enthalpy_kcal_per_mol": 75.2}

**COC(=O)c1ncccc1C(C)=O**

{"bond": "C-H", "radicals_formed": "COC(=O)c1nc[c]cc1C(C)=O + hydrogen atom, [H]", "bond_dissociation_enthalpy_kcal_per_mol": 113.6}
{"bond": "C-H", "radicals_formed": "COC(=O)c1ncc[c]c1C(C)=O + hydrogen atom, [H]", "bond_dissociation_enthalpy_kcal_per_mol": 111.6}
{"bond": "C-H", "radicals_formed": "COC(=O)c1n[c]ccc1C(C)=O + hydrogen atom, [H]", "bond_dissociation_enthalpy_kcal_per_mol": 107.7}
{"bond": "C-H", "radicals_formed": "[CH2]OC(=O)c1ncccc1C(C)=O + hydrogen atom, [H]", "bond_dissociation_enthalpy_kcal_per_mol": 99.3}
{"bond": "C-O", "radicals_formed": "methoxy radical, C[O] + CC(=O)c1cccnc1[C]=O", "bond_dissociation_enthalpy_kcal_per_mol": 99.0}
{"bond": "C-H", "radicals_formed": "[CH2]C(=O)c1cccnc1C(=O)OC + hydrogen atom, [H]", "bond_dissociation_enthalpy_kcal_per_mol": 95.9}
{"bond": "C-C", "radicals_formed": "COC(=O)c1[c]cccn1 + acetyl radical, C[C]=O", "bond_dissociation_enthalpy_kcal_per_mol": 94.5}
{"bond": "C-C", "radicals_formed": "CO[C]=O + CC(=O)c1[c]nccc1", "bond_dissociation_enthalpy_kcal_per_mol": 94.0}
{"bond": "C-O", "radicals_formed": "methyl radical, [CH3] + CC(=O)c1cccnc1C([O])=O", "bond_dissociation_enthalpy_kcal_per_mol": 88.4}
{"bond": "C-C", "radicals_formed": "COC(=O)c1ncccc1[C]=O + methyl radical, [CH3]", "bond_dissociation_enthalpy_kcal_per_mol": 83.4}

**COC(=O)c1ncccc1C(C)C**

{"bond": "C-H", "radicals_formed": "COC(=O)c1nc[c]cc1C(C)C + hydrogen atom, [H]", "bond_dissociation_enthalpy_kcal_per_mol": 113.0}
{"bond": "C-H", "radicals_formed": "COC(=O)c1ncc[c]c1C(C)C + hydrogen atom, [H]", "bond_dissociation_enthalpy_kcal_per_mol": 111.3}
{"bond": "C-H", "radicals_formed": "COC(=O)c1n[c]ccc1C(C)C + hydrogen atom, [H]", "bond_dissociation_enthalpy_kcal_per_mol": 107.5}
{"bond": "C-H", "radicals_formed": "[CH2]C(C)c1cccnc1C(=O)OC + hydrogen atom, [H]", "bond_dissociation_enthalpy_kcal_per_mol": 101.2}
{"bond": "C-C", "radicals_formed": "COC(=O)c1[c]cccn1 + isopropyl radical, C[CH]C", "bond_dissociation_enthalpy_kcal_per_mol": 100.8}
{"bond": "C-H", "radicals_formed": "[CH2]OC(=O)c1ncccc1C(C)C + hydrogen atom, [H]", "bond_dissociation_enthalpy_kcal_per_mol": 99.1}
{"bond": "C-O", "radicals_formed": "methoxy radical, C[O] + CC(C)c1cccnc1[C]=O", "bond_dissociation_enthalpy_kcal_per_mol": 99.1}
{"bond": "C-C", "radicals_formed": "CO[C]=O + CC(C)c1[c]nccc1", "bond_dissociation_enthalpy_kcal_per_mol": 96.8}
{"bond": "C-H", "radicals_formed": "COC(=O)c1ncccc1[C](C)C + hydrogen atom, [H]", "bond_dissociation_enthalpy_kcal_per_mol": 89.0}
{"bond": "C-O", "radicals_formed": "methyl radical, [CH3] + CC(C)c1cccnc1C([O])=O", "bond_dissociation_enthalpy_kcal_per_mol": 86.3}
{"bond": "C-C", "radicals_formed": "C[CH]c1cccnc1C(=O)OC + methyl radical, [CH3]", "bond_dissociation_enthalpy_kcal_per_mol": 76.8}

**COC(=O)c1ncccc1C(N)=O**

{"bond": "C-H", "radicals_formed": "COC(=O)c1nc[c]cc1C(N)=O + hydrogen atom, [H]", "bond_dissociation_enthalpy_kcal_per_mol": 113.6}
{"bond": "C-H", "radicals_formed": "COC(=O)c1ncc[c]c1C(N)=O + hydrogen atom, [H]", "bond_dissociation_enthalpy_kcal_per_mol": 113.5}
{"bond": "N-H", "radicals_formed": "COC(=O)c1ncccc1C([NH])=O + hydrogen atom, [H]", "bond_dissociation_enthalpy_kcal_per_mol": 112.2}
{"bond": "C-H", "radicals_formed": "COC(=O)c1n[c]ccc1C(N)=O + hydrogen atom, [H]", "bond_dissociation_enthalpy_kcal_per_mol": 107.9}
{"bond": "C-O", "radicals_formed": "methoxy radical, C[O] + NC(=O)c1cccnc1[C]=O", "bond_dissociation_enthalpy_kcal_per_mol": 100.7}
{"bond": "C-H", "radicals_formed": "[CH2]OC(=O)c1ncccc1C(N)=O + hydrogen atom, [H]", "bond_dissociation_enthalpy_kcal_per_mol": 99.9}
{"bond": "C-C", "radicals_formed": "COC(=O)c1[c]cccn1 + N[C]=O", "bond_dissociation_enthalpy_kcal_per_mol": 99.8}
{"bond": "C-N", "radicals_formed": "COC(=O)c1ncccc1[C]=O + amino radical, [NH2]", "bond_dissociation_enthalpy_kcal_per_mol": 99.0}
{"bond": "C-C", "radicals_formed": "CO[C]=O + NC(=O)c1[c]nccc1", "bond_dissociation_enthalpy_kcal_per_mol": 95.0}
{"bond": "C-O", "radicals_formed": "methyl radical, [CH3] + NC(=O)c1cccnc1C([O])=O", "bond_dissociation_enthalpy_kcal_per_mol": 88.7}